## Computed tautomers (gas phase, 298.15 K, machine-learned potential, ±1.7 kJ/mol)

tautomer A,tautomer B,ΔH (A to B) (kJ/mol),ΔG (A to B) (kJ/mol)
C=CC(C(C)=O)S(C)=O,C=CC(=C(C)O)S(C)=O,7.5,8.5
C=CC(C(C)=O)S(C)=O,C=CC(C(=C)O)S(C)=O,39.5,42.5
C=CC(C(C)=O)S(C)=O,CC=C(C(C)=O)S(C)=O,0.4,0.0
C=CC(C(C)=O)S(C)=O,C=C(O)C(=CC)S(C)=O,26.7,30.0